# Conformers, computed (isolated molecules, atoms numbered as in the SMILES, hydrogens last, from a machine-learned potential, ±0.1 kcal/mol)

## Nc1nonc1Cc1nc2ncc3c(c2o1)CCCC3

conformer,shape,relative energy (kcal/mol)
1,H21-N1-C2-N3 13°; N5-C6-C7-C8 -119°; C6-C7-C8-N9 -59°; hydrogen bond N1-H···N9 2.13 Å,0.00
2,H21-N1-C2-N3 -12°; N5-C6-C7-C8 119°; C6-C7-C8-N9 57°; hydrogen bond N1-H···N9 2.13 Å,0.00
3,H21-N1-C2-N3 11°; N5-C6-C7-C8 -123°; C6-C7-C8-N9 -43°; hydrogen bond N1-H···N9 2.12 Å,0.02
4,H21-N1-C2-N3 145°; N5-C6-C7-C8 -117°; C6-C7-C8-N9 -69°; hydrogen bond N1-H···N9 2.15 Å,0.08

## O=C(O)OC[C@H]1CC[C@H]1C#CO

conformer,shape,relative energy (kcal/mol)
1,O1-C2-O3-H13 0°; O1-C2-O4-C5 4°; C2-O4-C5-C6 129°; O4-C5-C6-C7 -172°; hydrogen bond O12-H···O1 2.00 Å,0.00
2,O1-C2-O3-H13 178°; O1-C2-O4-C5 -6°; C2-O4-C5-C6 -129°; O4-C5-C6-C7 -43°; hydrogen bond O12-H···O1 2.02 Å,0.87
3,O1-C2-O3-H13 0°; O1-C2-O4-C5 1°; C2-O4-C5-C6 -179°; O4-C5-C6-C7 72°,3.41
4,O1-C2-O3-H13 0°; O1-C2-O4-C5 1°; C2-O4-C5-C6 83°; O4-C5-C6-C7 68°,3.48
5,O1-C2-O3-H13 0°; O1-C2-O4-C5 -1°; C2-O4-C5-C6 -81°; O4-C5-C6-C7 -175°,3.97

## O=C(O)OC[C@H]1CC[C@@H]1C#CO

conformer,shape,relative energy (kcal/mol)
1,O1-C2-O3-H13 0°; O1-C2-O4-C5 0°; C2-O4-C5-C6 -179°; O4-C5-C6-C7 -52°,0.00
2,O1-C2-O3-H13 -1°; O1-C2-O4-C5 5°; C2-O4-C5-C6 91°; O4-C5-C6-C7 -177°,0.21
3,O1-C2-O3-H13 0°; O1-C2-O4-C5 -1°; C2-O4-C5-C6 -101°; O4-C5-C6-C7 -51°,0.57
4,O1-C2-O3-H13 0°; O1-C2-O4-C5 -2°; C2-O4-C5-C6 -91°; O4-C5-C6-C7 78°,0.62

## CS[C@H](O)[C@H](C)O

conformer,shape,relative energy (kcal/mol)
1,C1-S2-C3-O4 -51°; S2-C3-O4-H12 -80°; S2-C3-C5-C6 -170°; C3-C5-O7-H17 -63°; hydrogen bond O4-H···O7 2.19 Å,0.00
2,C1-S2-C3-O4 -65°; S2-C3-O4-H12 -44°; S2-C3-C5-C6 -66°; C3-C5-O7-H17 -42°; hydrogen bond O7-H···O4 2.18 Å,0.73
3,C1-S2-C3-O4 63°; S2-C3-O4-H12 54°; S2-C3-C5-C6 -60°; C3-C5-O7-H17 -49°; hydrogen bond O7-H···O4 2.19 Å,0.82
4,C1-S2-C3-O4 -167°; S2-C3-O4-H12 -84°; S2-C3-C5-C6 -176°; C3-C5-O7-H17 -60°; hydrogen bond O4-H···O7 2.21 Å,1.68
5,C1-S2-C3-O4 65°; S2-C3-O4-H12 41°; S2-C3-C5-C6 -161°; C3-C5-O7-H17 49°; hydrogen bond O7-H···O4 2.19 Å,2.23

## O=C(COC(F)(F)F)N(c1cccnn1)C(F)F

conformer,shape,relative energy (kcal/mol)
1,O1-C2-C3-O4 -145°; C2-C3-O4-C5 81°; C3-O4-C5-F6 -176°; O1-C2-N9-C10 -161°; C2-N9-C10-C11 -136°,0.00
2,O1-C2-C3-O4 137°; C2-C3-O4-C5 170°; C3-O4-C5-F6 178°; O1-C2-N9-C10 161°; C2-N9-C10-C11 136°,0.26
3,O1-C2-C3-O4 -19°; C2-C3-O4-C5 -91°; C3-O4-C5-F6 173°; O1-C2-N9-C10 -172°; C2-N9-C10-C11 -144°,1.17
4,O1-C2-C3-O4 7°; C2-C3-O4-C5 94°; C3-O4-C5-F6 -172°; O1-C2-N9-C10 -2°; C2-N9-C10-C11 41°,2.18

## C[S@](=O)CN(C=O)CC(N)=O

conformer,shape,relative energy (kcal/mol)
1,C1-S2-C4-N5 57°; S2-C4-N5-C6 -104°; C4-N5-C6-O7 6°; C4-N5-C8-C9 -127°; N5-C8-C9-N10 72°; hydrogen bond N10-H···O3 1.87 Å,0.00
2,C1-S2-C4-N5 52°; S2-C4-N5-C6 -108°; C4-N5-C6-O7 4°; C4-N5-C8-C9 50°; N5-C8-C9-N10 -103°; hydrogen bond N10-H···O3 2.03 Å,1.20
3,C1-S2-C4-N5 178°; S2-C4-N5-C6 102°; C4-N5-C6-O7 -3°; C4-N5-C8-C9 122°; N5-C8-C9-N10 -82°; hydrogen bond N10-H···O3 1.92 Å,2.18